Bond strengths of C1CC2OCNC2N1, computed (isolated molecules, 298.15 K, from a machine-learned potential, ±0.02 eV)

bond: radicals formed, bond dissociation enthalpy (eV)
C-H: [CH]1CC2OCNC2N1 + [H] (hydrogen atom), 3.947
C-H: [CH]1NC2NCCC2O1 + [H] (hydrogen atom), 4.033
N-H: C1CC2OC[N]C2N1 + [H] (hydrogen atom), 4.123
C-H: C1CC2OCN[C]2N1 + [H] (hydrogen atom), 4.162
N-H: C1CC2OCNC2[N]1 + [H] (hydrogen atom), 4.179
C-H: C1C[C]2OCNC2N1 + [H] (hydrogen atom), 4.243
C-H: [CH]1CNC2NCOC12 + [H] (hydrogen atom), 4.305